# Conformers, calculated (isolated molecules, atoms numbered as in the SMILES, hydrogens last, ±0.1 kcal/mol)

## CC(C)(C)[C@@H]1CCC[C@@H](CCCc2ccccc2/C=N/O)C1

conformer: shape | ΔE (kcal/mol)
1: C1-C2-C5-C6 69°; C8-C9-C10-C11 174°; C9-C10-C11-C12 57°; C10-C11-C12-C13 179°; C11-C12-C13-C14 99°; C2 on C5 equatorial; C10 on C9 axial | 0.00
2: C1-C2-C5-C6 -175°; C8-C9-C10-C11 -58°; C9-C10-C11-C12 -171°; C10-C11-C12-C13 180°; C11-C12-C13-C14 97°; C2 on C5 equatorial; C10 on C9 axial | 0.57
3: C1-C2-C5-C6 -56°; C8-C9-C10-C11 -174°; C9-C10-C11-C12 69°; C10-C11-C12-C13 67°; C11-C12-C13-C14 78°; C2 on C5 equatorial; C10 on C9 axial | 0.57
4: C1-C2-C5-C6 -172°; C8-C9-C10-C11 178°; C9-C10-C11-C12 172°; C10-C11-C12-C13 179°; C11-C12-C13-C14 -3°; C2 on C5 equatorial; C10 on C9 axial | 1.27
5: C1-C2-C5-C6 -175°; C8-C9-C10-C11 -60°; C9-C10-C11-C12 -173°; C10-C11-C12-C13 -177°; C11-C12-C13-C14 -4°; C2 on C5 equatorial; C10 on C9 axial | 1.86

## CC(C)(C)[C@@H]1CCC[C@H](CCCc2ccccc2/C=N/O)C1

1: C1-C2-C5-C6 -50°; C8-C9-C10-C11 -67°; C9-C10-C11-C12 -94°; C10-C11-C12-C13 -177°; C11-C12-C13-C14 101°; C2 on C5 equatorial; C10 on C9 equatorial | 0.00
2: C1-C2-C5-C6 -57°; C8-C9-C10-C11 64°; C9-C10-C11-C12 173°; C10-C11-C12-C13 -69°; C11-C12-C13-C14 -13°; C2 on C5 equatorial; C10 on C9 equatorial | 0.63
3: C1-C2-C5-C6 -51°; C8-C9-C10-C11 -51°; C9-C10-C11-C12 -78°; C10-C11-C12-C13 -58°; C11-C12-C13-C14 109°; C2 on C5 equatorial; C10 on C9 equatorial | 1.46
4: C1-C2-C5-C6 -61°; C8-C9-C10-C11 -59°; C9-C10-C11-C12 97°; C10-C11-C12-C13 64°; C11-C12-C13-C14 72°; C2 on C5 equatorial; C10 on C9 equatorial | 1.80
5: C1-C2-C5-C6 -67°; C8-C9-C10-C11 57°; C9-C10-C11-C12 62°; C10-C11-C12-C13 60°; C11-C12-C13-C14 -104° | 3.84

## CC(C)(C)[C@@H]1CCC[C@H](CCCc2ccccc2/C=N\O)C1

1: C1-C2-C5-C6 -56°; C8-C9-C10-C11 65°; C9-C10-C11-C12 177°; C10-C11-C12-C13 180°; C11-C12-C13-C14 104°; C2 on C5 equatorial; C10 on C9 equatorial | 0.00
2: C1-C2-C5-C6 -55°; C8-C9-C10-C11 175°; C9-C10-C11-C12 -173°; C10-C11-C12-C13 -180°; C11-C12-C13-C14 99°; C2 on C5 equatorial; C10 on C9 equatorial | 0.89
3: C1-C2-C5-C6 63°; C8-C9-C10-C11 -68°; C9-C10-C11-C12 176°; C10-C11-C12-C13 -66°; C11-C12-C13-C14 104°; C2 on C5 equatorial; C10 on C9 equatorial | 1.67
4: C1-C2-C5-C6 -61°; C8-C9-C10-C11 -178°; C9-C10-C11-C12 -55°; C10-C11-C12-C13 -174°; C11-C12-C13-C14 -41°; C2 on C5 equatorial; C10 on C9 equatorial | 1.71

## CC(C)(C)[C@@H]1CCC[C@@](CN)(C(F)F)C1

1: C1-C2-C5-C6 -61°; C8-C9-C10-N11 -180°; C9-C10-N11-H34 -162°; C8-C9-C12-F13 63°; C2 on C5 equatorial; C10 on C9 equatorial; C12 on C9 axial | 0.00
2: C1-C2-C5-C6 -176°; C8-C9-C10-N11 49°; C9-C10-N11-H34 -172°; C8-C9-C12-F13 -179°; C2 on C5 equatorial; C10 on C9 equatorial; C12 on C9 axial | 0.28
3: C1-C2-C5-C6 -58°; C8-C9-C10-N11 -62°; C9-C10-N11-H34 60°; C8-C9-C12-F13 -180°; C2 on C5 equatorial; C10 on C9 equatorial; C12 on C9 axial | 0.75
4: C1-C2-C5-C6 -179°; C8-C9-C10-N11 177°; C9-C10-N11-H34 52°; C8-C9-C12-F13 -61°; C2 on C5 equatorial; C10 on C9 equatorial; C12 on C9 axial | 1.38
5: C1-C2-C5-C6 60°; C8-C9-C10-N11 50°; C9-C10-N11-H34 55°; C8-C9-C12-F13 62°; C2 on C5 equatorial; C10 on C9 equatorial; C12 on C9 axial | 1.44

## CC(C)(C)[C@@H]1CCC[C@@H](Cl)[C@@]1(C)/C=N/[C@@H]1NCC[C@@H]2CCC[C@@H]21

1: C1-C2-C5-C6 167°; C9-C11-C13-N14 -92°; C13-N14-C15-N16 -2°; C2 on C5 equatorial; Cl10 on C9 axial; C12 on C11 axial; C13 on C11 equatorial; N14 on C15 equatorial; C20 on C19 equatorial; C22 on C23 axial | 0.00
2: C1-C2-C5-C6 -75°; C9-C11-C13-N14 -97°; C13-N14-C15-N16 -132°; C2 on C5 equatorial; Cl10 on C9 axial; C12 on C11 axial; C13 on C11 equatorial; N14 on C15 equatorial; C20 on C19 equatorial; C22 on C23 axial | 0.63
3: C1-C2-C5-C6 39°; C9-C11-C13-N14 98°; C13-N14-C15-N16 -124°; C2 on C5 equatorial; Cl10 on C9 axial; C12 on C11 axial; C13 on C11 equatorial; N14 on C15 equatorial; C20 on C19 equatorial; C22 on C23 axial | 4.36
4: C1-C2-C5-C6 -79°; C9-C11-C13-N14 96°; C13-N14-C15-N16 -21°; C2 on C5 equatorial; Cl10 on C9 axial; C12 on C11 axial; C13 on C11 equatorial; N14 on C15 equatorial; C20 on C19 equatorial; C22 on C23 axial | 6.30

## CC(C)(C)[C@@H]1CCC[C@](F)([N+](=O)[O-])C[C@@H]1[Si](C)(C)C

1: C1-C2-C5-C6 178°; C8-C9-N11-O12 -65°; C14-C15-Si16-C17 39° | 0.00
2: C1-C2-C5-C6 51°; C8-C9-N11-O12 117°; C14-C15-Si16-C17 -42° | 0.39
3: C1-C2-C5-C6 -65°; C8-C9-N11-O12 119°; C14-C15-Si16-C17 -47° | 1.77
4: C1-C2-C5-C6 -146°; C8-C9-N11-O12 -54°; C14-C15-Si16-C17 64° | 2.37